Electron affinities of radicals (computed, isolated molecules, 298.15 K, from a machine-learned potential, ±2 kJ/mol)

radical: anion, electron affinity (kJ/mol)
- [C]#CCC(O)CC(=O)OC: [C-]#CCC(O)CC(=O)OC, 319
- C#CCC([O])CC(=O)OC: C#CCC([O-])CC(=O)OC, 242
- C#CCC(O)[CH]C(=O)OC: C#CCC(O)[CH-]C(=O)OC, 210
- CC(C)(C)CCC[CH]C=O: CC(C)(C)CCC[CH-]C=O, 176
- O=C1[CH]C(C(F)F)C(=O)N1: O=C1[CH-]C(C(F)F)C(=O)N1, 243
- O=C1C[C](C(F)F)C(=O)N1: O=C1C[C-](C(F)F)C(=O)N1, 277
- O=C1CC(C(F)F)C(=O)[N]1: O=C1CC(C(F)F)C(=O)[N-]1, 428
- [NH]Cc1ccc(CN)nn1: [NH-]Cc1ccc(CN)nn1, 127
- CSc1ccc2c([S])c[nH]c2c1: CSc1ccc2c([S-])c[nH]c2c1, 199
- CSc1ccc2c(c1)[N]C=C2S: CSc1ccc2c(S)c[n-]c2c1, 255
- [O]C(O)C(O)C[SiH3]: [O-]C(O)C(O)C[SiH3], 290
- [O]C(C[SiH3])C(O)O: [O-]C(C[SiH3])C(O)O, 289
- [CH2]C(=O)OC1CC(=O)N(C(N)=O)C1: [CH2-]C(=O)OC1CC(=O)N(C(N)=O)C1, 213
- CC(=O)OC1[CH]C(=O)N(C(N)=O)C1: CC(=O)OC1[CH-]C(=O)N(C(N)=O)C1, 264
- CC(=O)OC1CC(=O)N(C([NH])=O)C1: CC(=O)OC1CC(=O)N(C([NH-])=O)C1, 303
- [CH2]S(=O)(=O)C1CC(C#N)CO1: [CH2-]S(=O)(=O)C1CC(C#N)CO1, 264
- CS(=O)(=O)[C]1CC(C#N)CO1: CS(=O)(=O)[C-]1CC(C#N)CO1, 206
- CS(=O)(=O)C1C[C](C#N)CO1: CS(=O)(=O)C1C[C-](C#N)CO1, 210
- CC(C)(C)c1ccc2c(c1)[N]C(CN)=N2: CC(C)(C)c1ccc2nc(CN)[n-]c2c1, 303